Vibrations (computed, isolated molecules, harmonic)

**CCCNS(=O)(=O)CN, C4H12N2O2S**

Vibrational wavenumbers, cm⁻¹: 34, 69, 90, 104, 175, 232, 252, 264, 284, 312, 367, 402, 442, 524, 556, 605, 741, 753, 850, 875, 884, 907, 928, 1057, 1111, 1137, 1138, 1148, 1173, 1184, 1274, 1325, 1332, 1344, 1364, 1397, 1411, 1419, 1457, 1463, 1493, 1502, 1510, 1516, 1675, 3034, 3037, 3051, 3074, 3089, 3105, 3118, 3124, 3142, 3512, 3578, 3599
Zero-point energy: 112.3 kcal/mol
Entropy at 298.15 K (vibrations below 60 cm^-1 counted as 60): 431.7 J/(mol K)
Rotational constants (GHz): 3.128, 0.714, 0.689

**CCCNS(=O)(=O)COC, C5H13NO3S**

Vibrational wavenumbers, cm⁻¹: 28, 47, 75, 114, 139, 171, 178, 197, 234, 282, 316, 360, 415, 444, 462, 516, 559, 611, 759, 788, 880, 898, 933, 943, 981, 1026, 1109, 1135, 1152, 1170, 1184, 1190, 1233, 1272, 1299, 1315, 1340, 1386, 1391, 1399, 1426, 1456, 1465, 1487, 1496, 1501, 1503, 1516, 1519, 1526, 3017, 3028, 3033, 3037, 3045, 3077, 3108, 3114, 3120, 3120, 3133, 3160, 3564
Zero-point energy: 122.1 kcal/mol
Entropy at 298.15 K (vibrations below 60 cm^-1 counted as 60): 457.0 J/(mol K)
Rotational constants (GHz): 1.945, 0.676, 0.595